Computed geometry (isolated molecules, Å, at the energy minimum):

22
C9H10N2O
N 0.476 1.568 -0.056
H 2.254 3.539 0.111
C 1.770 0.728 1.576
C -0.173 -2.412 0.685
C 0.128 0.241 0.077
H -1.692 -2.442 -0.840
H 2.604 3.262 1.695
H -0.311 -3.461 0.904
C -0.971 -1.830 -0.321
H -2.914 0.158 -3.025
H -0.067 2.253 -0.547
C 1.452 1.856 0.869
C 0.768 -1.686 1.389
H -1.991 -1.354 -2.866
O -1.517 0.203 -1.583
C -0.821 -0.490 -0.636
C 0.922 -0.324 1.086
H 2.530 0.655 2.334
H 1.368 -2.156 2.155
H -3.243 -0.944 -1.668
C -2.469 -0.538 -2.321
N 1.897 3.175 0.983

Structure: COc1cccc2cc(N)[nH]c12